Bond strengths (calculated, gas phase, 298.15 K, machine-learned potential, ±0.4 kcal/mol)

CC#Cc1ccc[nH]1

{"bond": "C-C", "radicals_formed": "[C]#CC + [c]1ccc[nH]1", "bond_dissociation_enthalpy_kcal_per_mol": 147.6}
{"bond": "C-H", "radicals_formed": "CC#Cc1[c]cc[nH]1 + [H]", "bond_dissociation_enthalpy_kcal_per_mol": 119.9}
{"bond": "C-H", "radicals_formed": "CC#Cc1cc[c][nH]1 + [H]", "bond_dissociation_enthalpy_kcal_per_mol": 119.7}
{"bond": "C-H", "radicals_formed": "CC#Cc1c[c]c[nH]1 + [H]", "bond_dissociation_enthalpy_kcal_per_mol": 119.4}
{"bond": "C-C", "radicals_formed": "[CH3] + [C]#Cc1ccc[nH]1", "bond_dissociation_enthalpy_kcal_per_mol": 114.2}
{"bond": "N-H", "radicals_formed": "CC#CC1=CC=C[N]1 + [H]", "bond_dissociation_enthalpy_kcal_per_mol": 91.6}
{"bond": "C-H", "radicals_formed": "[CH2]C#Cc1ccc[nH]1 + [H]", "bond_dissociation_enthalpy_kcal_per_mol": 87.2}

Cc1cocc1S

{"bond": "C-H", "radicals_formed": "Cc1co[c]c1S + [H]", "bond_dissociation_enthalpy_kcal_per_mol": 119.0}
{"bond": "C-H", "radicals_formed": "Cc1[c]occ1S + [H]", "bond_dissociation_enthalpy_kcal_per_mol": 118.2}
{"bond": "C-C", "radicals_formed": "[CH3] + Sc1[c]coc1", "bond_dissociation_enthalpy_kcal_per_mol": 110.9}
{"bond": "C-S", "radicals_formed": "Cc1[c]coc1 + [SH]", "bond_dissociation_enthalpy_kcal_per_mol": 93.2}
{"bond": "C-H", "radicals_formed": "[CH2]c1cocc1S + [H]", "bond_dissociation_enthalpy_kcal_per_mol": 89.3}
{"bond": "S-H", "radicals_formed": "Cc1cocc1[S] + [H]", "bond_dissociation_enthalpy_kcal_per_mol": 75.8}